Dissociation curves, computed (gas phase, molecules kept rigid in the shapes that they have in contact, zero with the same shapes far apart, ±0.4 kJ/mol)

CC(C)=O and CS(C)(=O)=O, C···S

distance (Å)  interaction energy (kJ/mol)
3.31          -21
3.51          -35
3.71          -38
3.91          -36
4.11          -32
4.41          -25
4.71          -20
5.21          -13
5.71          -9
6.71          -5
7.71          -3
9.71          -1

N/C=C/N and COC=O, H···O

distance (Å)  interaction energy (kJ/mol)
1.80          -14
2.00          -23
2.20          -25
2.40          -24
2.60          -21
2.90          -17
3.20          -13
3.70          -9
4.20          -6
5.20          -3
6.20          -2
8.20          -1

C[Si](C)(C)CBr and C1CCOC1, Br···C

distance (Å)  interaction energy (kJ/mol)
3.53          -13
3.73          -21
3.93          -23
4.13          -22
4.33          -20
4.63          -16
4.93          -12
5.43          -8
5.93          -5
6.93          -2
7.93          -1
9.93          0

O=CCC[SiH3] and F, O···H

distance (Å)  interaction energy (kJ/mol)
1.29          -3
1.49          -34
1.69          -40
1.89          -37
2.09          -32
2.39          -23
2.69          -17
3.19          -10
3.69          -6
4.69          -3
5.69          -1
7.69          -1